Proton affinity by substituent (calculated, gas phase, 298.15 K, ±0.03 eV)

substituent,molecule,product,proton affinity (eV)
difluoromethyl,O=C(CC(=O)C(F)F)c1ccc(C(F)(F)F)cc1,O=C(CC(=[OH+])c1ccc(C(F)(F)F)cc1)C(F)F,8.723
hydroxy,O=C(O)CC(=O)c1ccc(C(F)(F)F)cc1,O=C(O)CC(=[OH+])c1ccc(C(F)(F)F)cc1,8.961
vinyl,C=CC(=O)CC(=O)c1ccc(C(F)(F)F)cc1,C=CC(=O)CC(=[OH+])c1ccc(C(F)(F)F)cc1,9.096
2-hydroxyethyl,O=C(CCO)CC(=O)c1ccc(C(F)(F)F)cc1,O=C(CCO)CC(=[OH+])c1ccc(C(F)(F)F)cc1,9.170
H,O=CCC(=O)c1ccc(C(F)(F)F)cc1,O=CCC(=[OH+])c1ccc(C(F)(F)F)cc1,8.843